**Enthalpies of isomers of C14H25N5O (computed, gas phase, 298.15 K, ±0.013 eV)**

| isomer | relative enthalpy (eV) |
| --- | --- |
| C[C@H](c1[nH]nnc1N(C)O)[C@@]12CCCC[C@@H]1CNCC2 | 0.047 |
| C[C@H](c1[nH]nnc1N(C)O)[C@]12CCCC[C@H]1CNCC2 | 0.074 |
| C[C@H](c1[nH]nnc1N(C)O)[C@]12CCCC[C@@H]1CNCC2 | 0.000 |
| C[C@H](c1[nH]nnc1N(C)O)[C@@]12CCCC[C@H]1CNCC2 | 0.047 |